**Electron affinities of radicals (calculated, gas phase, 298.15 K, ±2 kJ/mol)**

{"radical": "CC(C)C(=O)[CH]C(=O)O", "anion": "CC(C)C(=O)[CH-]C(=O)O", "electron_affinity_kj_per_mol": 315}
{"radical": "CC(C)C(=O)CC([O])=O", "anion": "CC(C)C(=O)CC(=O)[O-]", "electron_affinity_kj_per_mol": 374}
{"radical": "[O]B(O)C=Cc1ccc(C(F)(F)F)cc1", "anion": "[O-]B(O)C=Cc1ccc(C(F)(F)F)cc1", "electron_affinity_kj_per_mol": 335}
{"radical": "[CH2]C(=O)NC1CC1C", "anion": "[CH2-]C(=O)NC1CC1C", "electron_affinity_kj_per_mol": 155}
{"radical": "CC(=O)[N]C1CC1C", "anion": "CC(=O)[N-]C1CC1C", "electron_affinity_kj_per_mol": 230}